## Effects of one substituent (computed, gas phase, 298.15 K, ±0.02 eV)

### Bond dissociation enthalpy

| substituent | molecule | product | bond dissociation enthalpy (eV) |
| --- | --- | --- | --- |
| tert-butyl | CC(C)(C)CC(O)CC(=O)O | CC(C)(C)C[C](O)CC(=O)O + [H] | 4.025 |
| methylthio | CSCC(O)CC(=O)O | CSC[C](O)CC(=O)O + [H] | 4.052 |
| chloromethyl | O=C(O)CC(O)CCCl | O=C(O)C[C](O)CCCl + [H] | 4.053 |
| acetyl | CC(=O)CC(O)CC(=O)O | CC(=O)C[C](O)CC(=O)O + [H] | 4.057 |
| mercapto | O=C(O)CC(O)CS | O=C(O)C[C](O)CS + [H] | 4.060 |
| carbamoyl | NC(=O)CC(O)CC(=O)O | NC(=O)C[C](O)CC(=O)O + [H] | 4.068 |
| H | CC(O)CC(=O)O | C[C](O)CC(=O)O + [H] | 4.073 |
| propargyl | C#CCCC(O)CC(=O)O | C#CCC[C](O)CC(=O)O + [H] | 4.100 |
| vinyl | C=CCC(O)CC(=O)O | C=CC[C](O)CC(=O)O + [H] | 4.111 |

### Proton affinity

| substituent | molecule | product | proton affinity (eV) |
| --- | --- | --- | --- |
| nitro | COCSC[N+](=O)[O-] | COC[SH+]C[N+](=O)[O-] | 8.039 |
| fluoro | COCSCF | COC[SH+]CF | 8.207 |
| methylsulfonyl | COCSCS(C)(=O)=O | COC[SH+]CS(C)(=O)=O | 8.384 |
| mercapto | COCSCS | COC[SH+]CS | 8.530 |
| carboxy | COCSCC(=O)O | COC[SH+]CC(=O)O | 8.544 |
| acetoxy | COCSCOC(C)=O | COC[SH+]COC(C)=O | 8.604 |
| H | COCSC | COC[SH+]C | 8.614 |
| methyl | CCSCOC | CC[SH+]COC | 8.726 |
| phenyl | COCSCc1ccccc1 | COC[SH+]Cc1ccccc1 | 8.796 |
| isopropyl | COCSCC(C)C | COC[SH+]CC(C)C | 8.799 |
| cyclopropyl | COCSCC1CC1 | COC[SH+]CC1CC1 | 8.816 |
| tert-butyl | COCSCC(C)(C)C | COC[SH+]CC(C)(C)C | 8.822 |

| substituent | molecule | product | proton affinity (eV) |
| --- | --- | --- | --- |
| cyano | N#CCC(=O)OCc1ccccc1 | N#CCC(=O)[OH+]Cc1ccccc1 | 7.687 |
| trifluoromethyl | O=C(CC(F)(F)F)OCc1ccccc1 | O=C(CC(F)(F)F)[OH+]Cc1ccccc1 | 7.817 |
| ethynyl | C#CCC(=O)OCc1ccccc1 | C#CCC(=O)[OH+]Cc1ccccc1 | 7.893 |
| bromo | O=C(CBr)OCc1ccccc1 | O=C(CBr)[OH+]Cc1ccccc1 | 7.976 |
| methyl | CCC(=O)OCc1ccccc1 | CCC(=O)[OH+]Cc1ccccc1 | 8.098 |
| mercapto | O=C(CS)OCc1ccccc1 | O=C(CS)[OH+]Cc1ccccc1 | 8.108 |
| ethyl | CCCC(=O)OCc1ccccc1 | CCCC(=O)[OH+]Cc1ccccc1 | 8.161 |
| isopropyl | CC(C)CC(=O)OCc1ccccc1 | CC(C)CC(=O)[OH+]Cc1ccccc1 | 8.200 |
| tert-butyl | CC(C)(C)CC(=O)OCc1ccccc1 | CC(C)(C)CC(=O)[OH+]Cc1ccccc1 | 8.258 |
| methylthio | CSCC(=O)OCc1ccccc1 | CSCC(=O)[OH+]Cc1ccccc1 | 8.350 |
| formyl | O=CCC(=O)OCc1ccccc1 | O=CCC(=O)[OH+]Cc1ccccc1 | 8.440 |
| benzyl | O=C(CCc1ccccc1)OCc1ccccc1 | O=C(CCc1ccccc1)[OH+]Cc1ccccc1 | 8.450 |